Proton affinities (computed, isolated molecules, 298.15 K, machine-learned potential, ±2 kJ/mol)

CCC(O)OC(C)=O

ion formed	atom	proton affinity (kJ/mol)
CCC(O)OC(C)=[OH+]	O	840

CCC(O)c1ccc(N)cc1

ion formed	atom	proton affinity (kJ/mol)
CCC(O)c1ccc([NH3+])cc1	N	889

CCCC(O)COC

ion formed	atom	proton affinity (kJ/mol)
CCCC(O)C[OH+]C	O	846
CCCC([OH2+])COC	O	833

CCCC(O)Cc1ccccc1

ion formed	atom	proton affinity (kJ/mol)
CCCC([OH2+])Cc1ccccc1	O	836

CCCC(O)OC

ion formed	atom	proton affinity (kJ/mol)
CCCC(O)[OH+]C	O	821

CCCC(O)c1ccc([N+](=O)[O-])cc1

ion formed	atom	proton affinity (kJ/mol)
CCCC([OH2+])c1ccc([N+](=O)[O-])cc1	O	783

COC(=O)C(O)CB(O)O

ion formed	atom	proton affinity (kJ/mol)
COC(=[OH+])C(O)CB(O)O	O	857
COC(=O)C([OH2+])CB(O)O	O	846
COC(=O)C(O)CB(O)[OH2+]	O	802
C[OH+]C(=O)C(O)CB(O)O	O	799

COC(=O)C(O)CN

ion formed	atom	proton affinity (kJ/mol)
COC(=O)C(O)C[NH3+]	N	935

COC(=O)CC(C)O

ion formed	atom	proton affinity (kJ/mol)
COC(=[OH+])CC(C)O	O	875
C[OH+]C(=O)CC(C)O	O	809

COC(=O)CC(O)C(C)=O

ion formed	atom	proton affinity (kJ/mol)
COC(=[OH+])CC(O)C(C)=O	O	874
COC(=O)CC(O)C(C)=[OH+]	O	851

COC(=O)CC(O)C1CCC1

ion formed	atom	proton affinity (kJ/mol)
COC(=[OH+])CC(O)C1CCC1	O	885